**Conformers of Cc1nnc(C)c2c(C(=O)NC#N)n(C(=O)c3cnccn3)nc12, calculated (gas phase, atoms numbered as in the SMILES, hydrogens last, from a machine-learned potential, ±0.4 kJ/mol)**

| conformer | shape | ΔE (kJ/mol) |
| --- | --- | --- |
| 1 | C7-C8-C9-O10 58°; C8-C9-N11-C12 -6°; C8-N14-C15-O16 13°; N14-C15-C17-C18 43° | 0.00 |
| 2 | C7-C8-C9-O10 53°; C8-C9-N11-C12 -5°; C8-N14-C15-O16 19°; N14-C15-C17-C18 -149° | 2.44 |
| 3 | C7-C8-C9-O10 147°; C8-C9-N11-C12 -178°; C8-N14-C15-O16 133°; N14-C15-C17-C18 173° | 5.89 |